Electron affinities of radicals, calculated (isolated molecules, 298.15 K, ±1.8 kJ/mol)

| radical | anion | electron affinity (kJ/mol) |
| --- | --- | --- |
| [CH2]C(=O)OC(F)Cl | [CH2-]C(=O)OC(F)Cl | 249.9 |
| [O]CC(Cl)CCl | [O-]CC(Cl)CCl | 254.8 |
| CSC(O)C(C)[O] | CSC(O)C(C)[O-] | 275.4 |
| CSC([O])C(C)O | CSC([O-])C(C)O | 282.9 |